Conformers (calculated, isolated molecules, atoms numbered as in the SMILES, hydrogens last, machine-learned potential, ±0.4 kJ/mol)

CC(C)[C@H](O)C(=O)C[S@@](C)=O

conformer	shape	energy above the lowest (kJ/mol)
1	C1-C2-C4-O5 -63°; C2-C4-O5-H20 -76°; C2-C4-C6-O7 -30°; C4-C6-C8-S9 -91°; C6-C8-S9-C10 -63°; hydrogen bond O5-H···O11 1.85 Å	0.00
2	C1-C2-C4-O5 60°; C2-C4-O5-H20 176°; C2-C4-C6-O7 -65°; C4-C6-C8-S9 86°; C6-C8-S9-C10 -168°; hydrogen bond O5-H···O11 1.85 Å	2.71
3	C1-C2-C4-O5 -178°; C2-C4-O5-H20 -172°; C2-C4-C6-O7 -86°; C4-C6-C8-S9 97°; C6-C8-S9-C10 -164°; hydrogen bond O5-H···O11 1.84 Å	6.34
4	C1-C2-C4-O5 66°; C2-C4-O5-H20 -127°; C2-C4-C6-O7 126°; C4-C6-C8-S9 -69°; C6-C8-S9-C10 -50°; hydrogen bond O5-H···O7 1.99 Å	7.02

COC(=O)N(N)c1ccc(OC(F)(F)F)o1

conformer	shape	energy above the lowest (kJ/mol)
1	C1-O2-C3-O4 -1°; O2-C3-N5-N6 -172°; C3-N5-N6-H20 -69°; C3-N5-C7-C8 106°; C9-C10-O11-C12 -83°	0.00
2	C1-O2-C3-O4 0°; O2-C3-N5-N6 180°; C3-N5-N6-H20 -56°; C3-N5-C7-C8 178°; C9-C10-O11-C12 0°	18.08
3	C1-O2-C3-O4 1°; O2-C3-N5-N6 0°; C3-N5-N6-H20 -57°; C3-N5-C7-C8 179°; C9-C10-O11-C12 1°	24.48

CC(=O)O[C@H](CCCl)C(=O)O

conformer	shape	energy above the lowest (kJ/mol)
1	C1-C2-O4-C5 -177°; C2-O4-C5-C6 -171°; O4-C5-C6-C7 60°; C5-C6-C7-Cl8 62°; O4-C5-C9-O10 16°	0.00
2	C1-C2-O4-C5 -176°; C2-O4-C5-C6 -170°; O4-C5-C6-C7 -61°; C5-C6-C7-Cl8 179°; O4-C5-C9-O10 17°	3.05
3	C1-C2-O4-C5 -175°; C2-O4-C5-C6 -172°; O4-C5-C6-C7 64°; C5-C6-C7-Cl8 -180°; O4-C5-C9-O10 16°	3.52
4	C1-C2-O4-C5 -179°; C2-O4-C5-C6 -173°; O4-C5-C6-C7 168°; C5-C6-C7-Cl8 -67°; O4-C5-C9-O10 -163°	6.79
5	C1-C2-O4-C5 -178°; C2-O4-C5-C6 -170°; O4-C5-C6-C7 -61°; C5-C6-C7-Cl8 179°; O4-C5-C9-O10 -167°	6.90

C#CCCC=C=Cc1ccco1

conformer	shape	energy above the lowest (kJ/mol)
1	C2-C3-C4-C5 67°; C3-C4-C5-C6 2°; C6-C7-C8-C9 0°	0.00
2	C2-C3-C4-C5 -179°; C3-C4-C5-C6 -113°; C6-C7-C8-C9 179°	0.55
3	C2-C3-C4-C5 68°; C3-C4-C5-C6 -110°; C6-C7-C8-C9 1°	1.07
4	C2-C3-C4-C5 -61°; C3-C4-C5-C6 -119°; C6-C7-C8-C9 4°	1.74
5	C2-C3-C4-C5 -178°; C3-C4-C5-C6 -114°; C6-C7-C8-C9 2°	3.00

N#C[C@H](C[C@H]1CO1)c1ccc(Cl)cc1

conformer	shape	energy above the lowest (kJ/mol)
1	C2-C3-C4-C5 177°; C3-C4-C5-C6 -130°; C2-C3-C8-C9 38°	0.00
2	C2-C3-C4-C5 -63°; C3-C4-C5-C6 94°; C2-C3-C8-C9 19°	4.62
3	C2-C3-C4-C5 173°; C3-C4-C5-C6 94°; C2-C3-C8-C9 44°	6.00
4	C2-C3-C4-C5 58°; C3-C4-C5-C6 91°; C2-C3-C8-C9 30°	6.54
5	C2-C3-C4-C5 -61°; C3-C4-C5-C6 -150°; C2-C3-C8-C9 -155°	6.82

N#C[C@H](C[C@@H]1CO1)c1ccc(Cl)cc1

conformer	shape	energy above the lowest (kJ/mol)
1	C2-C3-C4-C5 63°; C3-C4-C5-C6 138°; C2-C3-C8-C9 -155°	0.00
2	C2-C3-C4-C5 -62°; C3-C4-C5-C6 -91°; C2-C3-C8-C9 25°	3.49
3	C2-C3-C4-C5 60°; C3-C4-C5-C6 -94°; C2-C3-C8-C9 -155°	3.89
4	C2-C3-C4-C5 175°; C3-C4-C5-C6 -91°; C2-C3-C8-C9 -136°	7.13
5	C2-C3-C4-C5 -71°; C3-C4-C5-C6 142°; C2-C3-C8-C9 -151°	9.31